Bond lengths and angles (computed, isolated molecules, atoms numbered as in the SMILES, hydrogens last):

CC(C)c1ncccc1F

bond	length (Å)
C1-C2	1.527
C2-C3	1.527
C2-C4	1.508
C4:N5	1.338
N5:C6	1.333
C6:C7	1.389
C7:C8	1.387
C8:C9	1.380
C9-F10	1.344
C9:C4	1.391

angle	value (degrees)
C1-C2-C3	110.9
C1-C2-C4	110.0
C3-C2-C4	110.0
C2-C4-N5	117.5
C2-C4-C9	122.6
N5-C4-C9	119.9
C4-N5-C6	119.1
N5-C6-C7	123.5
C6-C7-C8	118.3
C7-C8-C9	117.4
C8-C9-F10	118.6
C8-C9-C4	121.8
F10-C9-C4	119.6

CC(C)c1ncccc1N

bond	length (Å)
C1-C2	1.532
C2-C3	1.522
C2-C4	1.511
C4:N5	1.332
N5:C6	1.335
C6:C7	1.386
C7:C8	1.387
C8:C9	1.391
C9-N10	1.398
C9:C4	1.409

angle	value (degrees)
C1-C2-C3	110.3
C1-C2-C4	109.9
C3-C2-C4	112.3
C2-C4-N5	117.7
C2-C4-C9	120.4
N5-C4-C9	122.0
C4-N5-C6	119.2
N5-C6-C7	122.8
C6-C7-C8	118.5
C7-C8-C9	119.4
C8-C9-N10	120.6
C8-C9-C4	118.2
N10-C9-C4	121.2

CC(C)c1ncccc1N(C)C

bond	length (Å)
C1-C2	1.527
C2-C3	1.528
C2-C4	1.512
C4:N5	1.334
N5:C6	1.335
C6:C7	1.384
C7:C8	1.389
C8:C9	1.393
C9-N10	1.419
N10-C11	1.450
N10-C12	1.458
C9:C4	1.411

angle	value (degrees)
C1-C2-C3	110.5
C1-C2-C4	110.7
C3-C2-C4	109.6
C2-C4-N5	115.3
C2-C4-C9	122.6
N5-C4-C9	122.0
C4-N5-C6	119.3
N5-C6-C7	122.9
C6-C7-C8	118.3
C7-C8-C9	119.7
C8-C9-N10	122.4
C8-C9-C4	117.8
N10-C9-C4	119.8
C9-N10-C11	115.2

CCc1cccnc1-c1ccccc1

bond	length (Å)
C1-C2	1.528
C2-C3	1.508
C3:C4	1.392
C4:C5	1.387
C5:C6	1.386
C6:N7	1.333
N7:C8	1.340
C8-C9	1.486
C9:C10	1.395
C10:C11	1.391
C11:C12	1.390
C12:C13	1.391
C13:C14	1.389
C8:C3	1.407
C14:C9	1.395

angle	value (degrees)
C1-C2-C3	112.0
C2-C3-C4	119.5
C2-C3-C8	123.4
C4-C3-C8	117.0
C3-C4-C5	120.4
C4-C5-C6	118.0
C5-C6-N7	123.2
C6-N7-C8	118.5
N7-C8-C9	114.7
N7-C8-C3	122.9
C9-C8-C3	122.4
C8-C9-C10	121.7
C8-C9-C14	119.3
C10-C9-C14	119.0

CCc1cccnc1C

bond	length (Å)
C1-C2	1.529
C2-C3	1.504
C3:C4	1.389
C4:C5	1.388
C5:C6	1.386
C6:N7	1.335
N7:C8	1.338
C8-C9	1.502
C8:C3	1.405

angle	value (degrees)
C1-C2-C3	111.8
C2-C3-C4	120.4
C2-C3-C8	121.9
C4-C3-C8	117.7
C3-C4-C5	119.9
C4-C5-C6	118.0
C5-C6-N7	123.4
C6-N7-C8	118.4
N7-C8-C9	116.0
N7-C8-C3	122.7
C9-C8-C3	121.4

CCc1cccnc1C=O

bond	length (Å)
C1-C2	1.528
C2-C3	1.504
C3:C4	1.394
C4:C5	1.385
C5:C6	1.391
C6:N7	1.328
N7:C8	1.342
C8-C9	1.490
C9=O10	1.210
C8:C3	1.403

angle	value (degrees)
C1-C2-C3	111.8
C2-C3-C4	119.7
C2-C3-C8	124.2
C4-C3-C8	116.2
C3-C4-C5	120.4
C4-C5-C6	118.5
C5-C6-N7	122.7
C6-N7-C8	118.3
N7-C8-C9	111.7
N7-C8-C3	123.9
C9-C8-C3	124.4
C8-C9-O10	125.8